Computed positions (Å), displacements from the relaxed shape (Å), forces (kJ/mol/Å, ±0.9) and work on the way back, half of force times distance (kJ/mol), a distorted molecule. Atoms in the order of the SMILES, hydrogens last

CC(=O)/C=C/N(C)CCl:

atom x y z dx dy dz Fx Fy Fz work
C1 -0.646 0.945 -3.225 0.137 -0.144 -0.100 -517.9 807.9 439.0 115.6
C2 -1.233 0.826 -1.560 -0.040 -0.048 0.130 1044.7 -358.8 -943.1 73.6
O3 -2.217 1.243 -1.370 0.040 -0.048 -0.105 -1233.0 528.6 385.7 57.6
C4 -0.328 0.051 -0.914 -0.096 -0.092 -0.068 351.9 -167.0 510.3 26.6
C5 -0.493 0.024 0.458 0.018 0.049 -0.002 -25.9 -201.4 66.2 5.2
N6 0.222 -0.689 1.404 -0.009 0.035 0.031 91.4 -155.8 -73.6 4.3
C7 1.444 -1.388 0.933 -0.089 -0.164 -0.045 -117.4 1066.1 -3.7 82.1
C8 0.080 -0.555 2.860 0.046 -0.108 0.120 -894.7 1829.0 -1468.7 207.5
Cl9 0.971 0.885 3.398 -0.010 -0.118 0.073 89.6 76.7 54.1 3.0
H10 -0.702 0.121 -3.691 -0.071 -0.005 -0.077 36.2 -570.5 -333.3 -13.0
H11 -1.492 1.752 -3.668 0.057 0.102 -0.021 161.9 -238.4 82.2 8.4
H12 0.118 1.633 -3.218 -0.048 0.007 -0.053 261.4 42.7 -24.2 5.5
H13 0.655 -0.232 -1.301 -0.021 -0.003 -0.003 -71.5 15.3 -32.9 -0.8
H14 -1.458 0.300 0.839 -0.031 -0.109 -0.004 -26.2 80.7 15.7 4.0
H15 2.289 -0.339 0.734 0.065 0.068 -0.024 -192.7 -265.7 15.7 15.5
H16 1.896 -1.701 1.693 -0.045 0.122 -0.093 341.7 -382.0 558.7 57.0
H17 1.415 -1.767 0.052 -0.012 0.081 -0.042 -55.7 -307.6 -488.8 1.9
H18 -0.942 -0.172 2.972 0.063 0.041 0.036 14.9 -105.6 53.9 0.7
H19 0.373 -1.156 3.311 -0.003 0.113 -0.046 741.1 -1694.3 1186.5 124.1

Sum of the work: 778.8 kJ/mol. Energy above the relaxed shape: 742.6 kJ/mol